# Conformers (computed, gas phase, atoms numbered as in the SMILES, hydrogens last, from a machine-learned potential, ±0.1 kcal/mol)

## CC(=O)N[C@@H]1C=CCC[C@@H]1[SiH3]

conformer: shape | ΔE (kcal/mol)
- 1: C1-C2-N4-C5 179°; C2-N4-C5-C6 -148° | 0.00
- 2: C1-C2-N4-C5 -177°; C2-N4-C5-C6 -163° | 0.89
- 3: C1-C2-N4-C5 179°; C2-N4-C5-C6 -161° | 1.07
- 4: C1-C2-N4-C5 -14°; C2-N4-C5-C6 -96° | 3.33
- 5: C1-C2-N4-C5 -172°; C2-N4-C5-C6 56° | 3.79

## O=C(CO[N+](=O)[O-])OCCc1ccccc1

- 1: O1-C2-C3-O4 169°; C2-C3-O4-N5 -70°; C3-O4-N5-O6 179°; O1-C2-O8-C9 -3°; C2-O8-C9-C10 -174° | 0.00
- 2: O1-C2-C3-O4 -10°; C2-C3-O4-N5 -68°; C3-O4-N5-O6 175°; O1-C2-O8-C9 1°; C2-O8-C9-C10 81° | 0.52
- 3: O1-C2-C3-O4 177°; C2-C3-O4-N5 -69°; C3-O4-N5-O6 171°; O1-C2-O8-C9 0°; C2-O8-C9-C10 175° | 0.70
- 4: O1-C2-C3-O4 173°; C2-C3-O4-N5 -70°; C3-O4-N5-O6 175°; O1-C2-O8-C9 -1°; C2-O8-C9-C10 84° | 0.99
- 5: O1-C2-C3-O4 6°; C2-C3-O4-N5 70°; C3-O4-N5-O6 -175°; O1-C2-O8-C9 0°; C2-O8-C9-C10 -178° | 1.17

## OCC[C@@H]1CCC[C@@H]1N(CC/C=N/O)[C@H]1CCOC1

- 1: H20-O1-C2-C3 -11°; O1-C2-C3-C4 76°; C2-C3-C4-C5 65°; C7-C8-N9-C10 30°; C8-N9-C10-C11 64°; hydrogen bond O1-H···N9 1.89 Å | 0.00
- 2: H20-O1-C2-C3 -65°; O1-C2-C3-C4 -59°; C2-C3-C4-C5 -64°; C7-C8-N9-C10 164°; C8-N9-C10-C11 -57° | 2.01
- 3: H20-O1-C2-C3 63°; O1-C2-C3-C4 56°; C2-C3-C4-C5 -170°; C7-C8-N9-C10 43°; C8-N9-C10-C11 92° | 2.26
- 4: H20-O1-C2-C3 -61°; O1-C2-C3-C4 -179°; C2-C3-C4-C5 -80°; C7-C8-N9-C10 11°; C8-N9-C10-C11 -96° | 2.96
- 5: H20-O1-C2-C3 -65°; O1-C2-C3-C4 62°; C2-C3-C4-C5 -90°; C7-C8-N9-C10 36°; C8-N9-C10-C11 -85° | 3.09